# Deprotonation enthalpies, computed (isolated molecules, 298.15 K, from a machine-learned potential, ±0.5 kcal/mol)

## CC(=O)Oc1cc(S(C)(=O)=O)ccn1

ion formed                        atom  deprotonation enthalpy (kcal/mol)
[CH2-]C(=O)Oc1cc(S(C)(=O)=O)ccn1  C     350.6
[CH2-]S(=O)(=O)c1ccnc(OC(C)=O)c1  C     353.4

## COc1ccc(COC=CCO)cc1

ion formed              atom  deprotonation enthalpy (kcal/mol)
COc1ccc(COC=CC[O-])cc1  O     374.4

## CC(C)NC(=O)NC1CC1

ion formed            atom  deprotonation enthalpy (kcal/mol)
CC(C)NC(=O)[N-]C1CC1  N     359.8
CC(C)[N-]C(=O)NC1CC1  N     360.5

## CC(=O)Oc1ccc(O)cc1[N+](=O)[O-]

ion formed                           atom  deprotonation enthalpy (kcal/mol)
CC(=O)Oc1ccc([O-])cc1[N+](=O)[O-]    O     332.1
[CH2-]C(=O)Oc1ccc(O)cc1[N+](=O)[O-]  C     357.4

## COC(=O)C(O)N(C)C

ion formed           atom  deprotonation enthalpy (kcal/mol)
COC(=O)C([O-])N(C)C  O     362.2
COC(=O)[C-](O)N(C)C  C     375.3

## c1ccc2[nH]nnc2c1

ion formed        atom  deprotonation enthalpy (kcal/mol)
c1ccc2[n-]nnc2c1  N     335.7

## CS(=O)(=O)c1cc2ccc(C(=O)O)cc2o1

ion formed                            atom  deprotonation enthalpy (kcal/mol)
CS(=O)(=O)c1cc2ccc(C(=O)[O-])cc2o1    O     331.9
[CH2-]S(=O)(=O)c1cc2ccc(C(=O)O)cc2o1  C     351.6

## O=Cc1cccc(C(=O)NCS)c1

ion formed                atom  deprotonation enthalpy (kcal/mol)
O=Cc1cccc(C(=O)NC[S-])c1  S     338.4
O=Cc1cccc(C(=O)[N-]CS)c1  N     338.4

## C=CCNC(=O)CO

ion formed        atom  deprotonation enthalpy (kcal/mol)
C=CC[N-]C(=O)CO   N     348.4
C=CCNC(=O)C[O-]   O     359.1
C=CCNC(=O)[CH-]O  C     373.7

## C#CN1CCN(C=O)CC1

ion formed           atom  deprotonation enthalpy (kcal/mol)
[C-]#CN1CCN(C=O)CC1  C     373.5